**Electron affinities of radicals (calculated, gas phase, 298.15 K, ±1.8 kJ/mol)**

radical: anion | electron affinity (kJ/mol)
- [CH2]C(=O)OCCO: [CH2-]C(=O)OCCO | 213
- CC(=O)OCC[O]: CC(=O)OCC[O-] | 218